**Electron affinities of radicals, computed (gas phase, 298.15 K, ±0.02 eV)**

radical: anion, electron affinity (eV)
- [CH2]C(=O)C1CCN(C)C1: [CH2-]C(=O)C1CCN(C)C1, 1.972
- CC(=O)[C]1CCN(C)C1: CC(=O)[C-]1CCN(C)C1, 1.536